Calculated reaction enthalpies from bond strengths (gas phase, 298.15 K, bond dissociation enthalpies in kJ/mol, machine-learned potential, ±2 kJ/mol)

CC(C)CC(=O)CCO + hydrogen chloride, Cl → CC(Cl)CC(=O)CCO + methane, C; broken C-C in CC(C)CC(=O)CCO 369.4, Cl-H in hydrogen chloride, Cl 431.1; formed C-Cl in CC(Cl)CC(=O)CCO 353.8, C-H in methane, C 438.0; ΔH 800.5 - 791.8 = 8.7 kJ/mol

CC(C)CC(=O)CF + water, O → CC(C)CC(=O)C(O)F + hydrogen, [H][H]; broken C-H in CC(C)CC(=O)CF 380.9, O-H in water, O 496.4; formed C-O in CC(C)CC(=O)C(O)F 399.5, H-H in hydrogen, [H][H] 435.4; ΔH 877.3 - 834.9 = 42.4 kJ/mol

acetamide, CC(N)=O + hydrogen bromide, Br → bromomethane, CBr + formamide, NC=O; broken C-C in acetamide, CC(N)=O 366.9, Br-H in hydrogen bromide, Br 364.7; formed C-Br in bromomethane, CBr 293.5, C-H in formamide, NC=O 392.6; ΔH 731.6 - 686.1 = 45.5 kJ/mol